**Enthalpies of isomers, computed (gas phase, 298.15 K)**

C10H18N2O3 (±0.011 eV)

isomer,enthalpy above the lowest of these (eV)
NC(=O)/C(=N\O)[C@@H]1CCC[C@H](CCO)C1,0.111
NC(=O)/C(=N/O)[C@@H]1CCC[C@H](CCO)C1,0.000
NC(=O)/C(=N\O)[C@@H]1CCC[C@@H](CCO)C1,0.150

C12H22O (±0.01 eV)

isomer,enthalpy above the lowest of these (eV)
CC(C)[C@@H]1C[C@@H]2CCC[C@@]21CCO,0.000
CC(C)[C@@H]1C[C@H]2CCC[C@]21CCO,0.065
CC(C)[C@@H]1C[C@@H]2CCC[C@]21CCO,1.108
CC(C)[C@@H]1C[C@H]2CCC[C@@]21CCO,1.065

C10H13N (±0.02 eV)

isomer,enthalpy above the lowest of these (eV)
CN(C)[C@@H]1Cc2ccccc21,1.348
N[C@@H]1C[C@H]1Cc1ccccc1,0.708
CC(C)/C=C/C=C/C=C\C#N,1.222
CCCC(=N)c1ccccc1,0.000
C/C(N)=C/Cc1ccccc1,0.087